# Deprotonation enthalpies, calculated (gas phase, 298.15 K, machine-learned potential, ±2 kJ/mol)

## C#CC1CC1N(C)C

ion formed: atom | deprotonation enthalpy (kJ/mol)
[C-]#CC1CC1N(C)C: C | 1585.7

## C#CCC1CC1B(O)O

C#CCC1CC1B([O-])O: O | 1488.1
[C-]#CCC1CC1B(O)O: C | 1532.9

## C#CCC1CC1NC(C)=O

C#CCC1CC1[N-]C(C)=O: N | 1483.7
[C-]#CCC1CC1NC(C)=O: C | 1528.0
C#CCC1CC1NC([CH2-])=O: C | 1556.2

## C#CCC1CC1Oc1ccccc1

[C-]#CCC1CC1Oc1ccccc1: C | 1557.5

## C#CCC1CC1P(C)C

[C-]#CCC1CC1P(C)C: C | 1571.5